**Bonds broken and formed, calculated (gas phase, 298.15 K, bond dissociation enthalpies in kJ/mol, ±2 kJ/mol)**

CS(=O)(=O)CC(=O)c1cccc(C=O)c1 + hydrogen chloride, Cl → CS(=O)(=O)CC(=O)c1cccc(Cl)c1 + formaldehyde, C=O
Broken: C-C in CS(=O)(=O)CC(=O)c1cccc(C=O)c1 413, Cl-H in hydrogen chloride, Cl 431
Formed: C-Cl in CS(=O)(=O)CC(=O)c1cccc(Cl)c1 404, C-H in formaldehyde, C=O 368
ΔH = 844 - 772 = 72 kJ/mol

CNc1cn[nH]c1 + chloromethane, CCl → Cc1cn[nH]c1 + CNCl
Broken: C-N in CNc1cn[nH]c1 432, C-Cl in chloromethane, CCl 350
Formed: C-C in Cc1cn[nH]c1 462, N-Cl in CNCl 249
ΔH = 782 - 711 = 71 kJ/mol

CC(C)(C)CSCC(N)=O + water, O → tert-butanol, CC(C)(C)O + CSCC(N)=O
Broken: C-C in CC(C)(C)CSCC(N)=O 337, O-H in water, O 496
Formed: C-O in tert-butanol, CC(C)(C)O 402, C-H in CSCC(N)=O 397
ΔH = 833 - 799 = 34 kJ/mol